## Computed conformers (isolated molecules, atoms numbered as in the SMILES, hydrogens last, machine-learned potential, ±0.1 kcal/mol)

### O=C(O[C@H]1CCc2ccccc2SC1)[C@H]1CC[C@@H](F)N1

conformer: shape, ΔE (kcal/mol)
- 1: O1-C2-O3-C4 2°; C2-O3-C4-C5 81°; O1-C2-C15-C16 -128°, 0.00
- 2: O1-C2-O3-C4 1°; C2-O3-C4-C5 156°; O1-C2-C15-C16 -124°, 0.05
- 3: O1-C2-O3-C4 -5°; C2-O3-C4-C5 156°; O1-C2-C15-C16 25°, 0.17
- 4: O1-C2-O3-C4 -4°; C2-O3-C4-C5 87°; O1-C2-C15-C16 32°, 0.66

### O=C(O[C@H]1CCc2ccccc2SC1)[C@@H]1CC[C@H](F)N1

- 1: O1-C2-O3-C4 -1°; C2-O3-C4-C5 157°; O1-C2-C15-C16 127°, 0.00
- 2: O1-C2-O3-C4 -1°; C2-O3-C4-C5 83°; O1-C2-C15-C16 126°, 0.29
- 3: O1-C2-O3-C4 4°; C2-O3-C4-C5 82°; O1-C2-C15-C16 -25°, 0.49
- 4: O1-C2-O3-C4 2°; C2-O3-C4-C5 152°; O1-C2-C15-C16 -31°, 0.61

### O=C(O[C@H]1CCc2ccccc2SC1)[C@@H]1CC[C@@H](F)N1

- 1: O1-C2-O3-C4 -1°; C2-O3-C4-C5 155°; O1-C2-C15-C16 110°, 0.00
- 2: O1-C2-O3-C4 -1°; C2-O3-C4-C5 157°; O1-C2-C15-C16 114°, 0.02
- 3: O1-C2-O3-C4 -9°; C2-O3-C4-C5 156°; O1-C2-C15-C16 -157°, 0.98
- 4: O1-C2-O3-C4 1°; C2-O3-C4-C5 157°; O1-C2-C15-C16 2°, 1.05
- 5: O1-C2-O3-C4 1°; C2-O3-C4-C5 83°; O1-C2-C15-C16 138°, 1.86

### CNCOc1cc(C)cc(C(C)C)c1

- 1: C1-N2-C3-O4 -56°; N2-C3-O4-C5 -68°; C3-O4-C5-C6 167°; C9-C10-C11-C12 -120°, 0.00
- 2: C1-N2-C3-O4 -56°; N2-C3-O4-C5 -68°; C3-O4-C5-C6 168°; C9-C10-C11-C12 65°, 0.28
- 3: C1-N2-C3-O4 -62°; N2-C3-O4-C5 179°; C3-O4-C5-C6 180°; C9-C10-C11-C12 -118°, 0.32
- 4: C1-N2-C3-O4 62°; N2-C3-O4-C5 -177°; C3-O4-C5-C6 -2°; C9-C10-C11-C12 63°, 0.38
- 5: C1-N2-C3-O4 -59°; N2-C3-O4-C5 -70°; C3-O4-C5-C6 -74°; C9-C10-C11-C12 -119°, 1.32